## Calculated electron affinities of radicals (isolated molecules, 298.15 K, ±0.4 kcal/mol)

| radical | anion | electron affinity (kcal/mol) |
| --- | --- | --- |
| COP[CH]C(=O)O | COP[CH-]C(=O)O | 56.0 |
| COC(=O)[CH]PCl | COC(=O)[CH-]PCl | 64.9 |
| COPCC([O])=O | COPCC(=O)[O-] | 84.4 |